Reaction thermochemistry, calculated (gas phase, 298.15 K, from a machine-learned potential, ±3 kJ/mol)

reaction: type; ΔH (kJ/mol); Gibbs energy of reaction (kJ/mol)
O=Cc1cc(C(F)(F)F)no1 + ClCl (chlorine) -> O=Cc1onc(C(F)(F)F)c1Cl + Cl (hydrogen chloride): chlorination of the aromatic ring; -92; -90
OB(O)c1nc[nH]n1 + ClCl (chlorine) -> OB(O)c1n[nH]c(Cl)n1 + Cl (hydrogen chloride): chlorination of the aromatic ring; -137; -134
CC(=O)C1C(=O)OCC1C1CCC1 + [H][H] (hydrogen) -> CC(O)C1C(=O)OCC1C1CCC1: hydrogenation of the C=O bond; -64; -23
CCc1cccnc1O + ClCl (chlorine) -> CCc1ccc(Cl)nc1O + Cl (hydrogen chloride): chlorination of the aromatic ring; -127; -125
C#CCC(=O)OCC(F)(F)F + C (methane) -> C#C (acetylene) + CCC(=O)OCC(F)(F)F: exchange of groups with methane; 13; 12
CN=C(CS(C)=O)NC(C)=O + O (water) -> CC(=O)O (acetic acid) + CN=C(N)CS(C)=O: hydrolysis of the C(=O)-N bond; -13; -20